Tautomers (computed, isolated molecules, 298.15 K, ±0.014 to 0.03 eV)

tautomer A,tautomer B,ΔH (A to B) (eV),ΔG (A to B) (eV),B at equilibrium (%)
C=CCCSC(=O)CCOC,C=CCCSC(O)=CCOC,0.751,0.772,<1
C=CCCSC(=O)Cc1ccc(OC)cc1,C=CCCSC(O)=Cc1ccc(OC)cc1,0.715,0.716,<1
C=CCCSC(C)=O,C=CCCSC(=C)O,0.915,0.939,<1
C=CCSC(=O)CCCO,C=CCSC(O)=CCCO,0.663,0.672,<1
C=CCSC(C)=O,C=CCSC(=C)O,0.887,0.919,<1
CC#CCC(=O)SCCC(C)=O,CC#CC=C(O)SCCC(C)=O,0.486,0.499,<1
CC#CCC(=O)SCCC(C)=O,C=C(O)CCSC(=O)CC#CC,0.530,0.534,<1
CC#CCC(=O)SCCC(C)=O,CC#CC=C(O)SCC=C(C)O,0.881,0.893,<1
CC#CCC(=O)SCCC(C)=O,CC#CCC(=O)SCC=C(C)O,0.298,0.331,<1
CC#CCC(=O)SCN,CC#CC=C(O)SCN,0.496,0.495,<1
CC#CCC(=O)SCc1ccc(Cl)cc1,CC#CC=C(O)SCc1ccc(Cl)cc1,0.512,0.515,<1
CC#CCSC(=O)Cc1ccc([N+](=O)[O-])cc1,CC#CCSC(O)=Cc1ccc([N+](=O)[O-])cc1,0.559,0.577,<1
CC(=O)CC(=O)SCCl,CC(=O)C=C(O)SCCl,0.138,0.164,<1
CC(=O)CC(=O)SCCl,C=C(O)CC(=O)SCCl,0.435,0.472,<1
CC(=O)CC(=O)SCCl,C=C(O)C=C(O)SCCl,0.954,0.995,<1
CC(=O)CC(=O)SCCl,CC(O)=CC(=O)SCCl,-0.139,-0.095,98
CC(=O)CC(=O)SC[SiH3],CC(=O)C=C(O)SC[SiH3],0.157,0.183,<1
CC(=O)CC(=O)SC[SiH3],C=C(O)CC(=O)SC[SiH3],0.420,0.459,<1
CC(=O)CC(=O)SC[SiH3],C=C(O)C=C(O)SC[SiH3],1.036,1.074,<1
CC(=O)CC(=O)SC[SiH3],CC(O)=CC(=O)SC[SiH3],-0.128,-0.084,96
CC(=O)CCC(=O)SC[N+](=O)[O-],CC(O)=CCC(=O)SC=[N+]([O-])O,0.916,0.942,<1
CC(=O)CCC(=O)SC[N+](=O)[O-],CC(=O)CC=C(O)SC[N+](=O)[O-],0.659,0.697,<1
CC(=O)CCC(=O)SC[N+](=O)[O-],C=C(O)CCC(=O)SC=[N+]([O-])O,1.080,1.078,<1
CC(=O)CCC(=O)SC[N+](=O)[O-],CC(O)=CC=C(O)SC=[N+]([O-])O,1.589,1.606,<1